Isomers, calculated (isolated molecules, 298.15 K, ±0.012 eV)

C13H20N4O2:

| isomer | ΔH relative to the lowest isomer listed (eV) |
| --- | --- |
| C[C@@H](N)O[C@H]1CC[C@@H](CC(=O)c2cncnn2)CC1 | 0.000 |
| C[C@@H](N)O[C@H]1CC[C@H](CC(=O)c2cncnn2)CC1 | 0.003 |

C13H14N2O:

| isomer | ΔH relative to the lowest isomer listed (eV) |
| --- | --- |
| N#CC[C@@H]1CC[C@@H](c2ccc(N)cc2)C1=O | 0.000 |
| N#CC[C@@H]1CC[C@H](c2ccc(N)cc2)C1=O | 0.013 |

C8H12N2O2:

| isomer | ΔH relative to the lowest isomer listed (eV) |
| --- | --- |
| OC[C@@H]1CN[C@H](O)c2cc[nH]c21 | 0.000 |
| OC[C@@H]1CN[C@@H](O)c2cc[nH]c21 | 0.002 |

C17H21BN2O4:

| isomer | ΔH relative to the lowest isomer listed (eV) |
| --- | --- |
| Cc1ccc(C#C[C@@H]2CC[C@@H](C(N)=O)C[C@H]2B(O)O)c(/C=N/O)c1 | 0.073 |
| Cc1ccc(C#C[C@@H]2CC[C@H](C(N)=O)C[C@H]2B(O)O)c(/C=N/O)c1 | 0.000 |
| Cc1ccc(C#C[C@@H]2CC[C@@H](C(N)=O)C[C@@H]2B(O)O)c(/C=N\O)c1 | 0.151 |
| Cc1ccc(C#C[C@@H]2CC[C@@H](C(N)=O)C[C@H]2B(O)O)c(/C=N\O)c1 | 0.254 |